Computed bond dissociation enthalpy by substituent (isolated molecules, 298.15 K, ±3 kJ/mol):

substituent,molecule,product,bond dissociation enthalpy (kJ/mol)
acetamido,COC(=O)c1cccc(NCNC(C)=O)c1,COC(=O)c1[c]c(NCNC(C)=O)ccc1 + [H],470
methylsulfonyl,COC(=O)c1cccc(NCS(C)(=O)=O)c1,COC(=O)c1[c]c(NCS(C)(=O)=O)ccc1 + [H],470
ethynyl,C#CCNc1cccc(C(=O)OC)c1,C#CCNc1[c]c(C(=O)OC)ccc1 + [H],475
methyl,CCNc1cccc(C(=O)OC)c1,CCNc1[c]c(C(=O)OC)ccc1 + [H],476
carboxy,COC(=O)c1cccc(NCC(=O)O)c1,COC(=O)c1[c]c(NCC(=O)O)ccc1 + [H],477
acetyl,COC(=O)c1cccc(NCC(C)=O)c1,COC(=O)c1[c]c(NCC(C)=O)ccc1 + [H],477
carbamoyl,COC(=O)c1cccc(NCC(N)=O)c1,COC(=O)c1[c]c(NCC(N)=O)ccc1 + [H],479
acetoxy,COC(=O)c1cccc(NCOC(C)=O)c1,COC(=O)c1[c]c(NCOC(C)=O)ccc1 + [H],480